## Bond strengths of CS(=O)c1ccc([N+](=O)[O-])[nH]1 (calculated, gas phase, 298.15 K, ±0.5 kcal/mol)

| bond | radicals formed | bond dissociation enthalpy (kcal/mol) |
| --- | --- | --- |
| C-H | CS(=O)c1c[c]c([N+](=O)[O-])[nH]1 + hydrogen atom, [H] | 121.3 |
| C-H | CS(=O)c1[c]cc([N+](=O)[O-])[nH]1 + hydrogen atom, [H] | 120.3 |
| C-H | [CH2]S(=O)c1ccc([N+](=O)[O-])[nH]1 + hydrogen atom, [H] | 103.3 |
| N-H | CS(=O)C1=CC=C([N+](=O)[O-])[N]1 + hydrogen atom, [H] | 97.5 |
| C-N | CS(=O)c1cc[c][nH]1 + O=[N+][O-] | 79.0 |
| C-S | C[S]=O + O=[N+]([O-])c1cc[c][nH]1 | 71.5 |
| C-S | methyl radical, [CH3] + O=[S]c1ccc([N+](=O)[O-])[nH]1 | 50.8 |